Enthalpies of homolysis of C=CC1CC1Br, calculated (isolated molecules, 298.15 K, machine-learned potential, ±0.4 kcal/mol):

bond: radicals formed, enthalpy of homolysis (kcal/mol)
- C-H: [CH]=CC1CC1Br + [H], 111.2
- C-C: [CH]=C + BrC1[CH]C1, 108.7
- C-H: C=CC1[CH]C1Br + [H], 107.5
- C-H: C=[C]C1CC1Br + [H], 107.1
- C-H: C=CC1C[C]1Br + [H], 105.4
- C-H: C=C[C]1CC1Br + [H], 94.3
- C-Br: C=CC1[CH]C1 + [Br], 76.4